**Conformers, computed (isolated molecules, atoms numbered as in the SMILES, hydrogens last, ±0.004 eV)**

C=C(/C=C(N)/C=N\c1ncn[nH]1)c1cncc(SC)c1

conformer	shape	energy above the lowest (eV)
1	C1-C2-C3-C4 154°; C3-C4-N5-H24 142°; C3-C4-C6-N7 -168°; C6-N7-C8-N9 30°; C1-C2-C13-C14 -41°; hydrogen bond N5-H···N9 1.92 Å	0.000
2	C1-C2-C3-C4 -156°; C3-C4-N5-H24 158°; C3-C4-C6-N7 177°; C6-N7-C8-N9 25°; C1-C2-C13-C14 44°; hydrogen bond N5-H···N9 1.86 Å	0.028
3	C1-C2-C3-C4 -38°; C3-C4-N5-H24 -153°; C3-C4-C6-N7 178°; C6-N7-C8-N9 -24°; C1-C2-C13-C14 -38°; hydrogen bond N5-H···N9 1.87 Å	0.032
4	C1-C2-C3-C4 -153°; C3-C4-N5-H24 -12°; C3-C4-C6-N7 179°; C6-N7-C8-N9 -27°; C1-C2-C13-C14 44°; hydrogen bond N5-H···N9 1.87 Å	0.047
5	C1-C2-C3-C4 153°; C3-C4-N5-H24 153°; C3-C4-C6-N7 -176°; C6-N7-C8-N9 20°; C1-C2-C13-C14 132°; hydrogen bond N5-H···N9 1.86 Å	0.061

C=C(/C=C(N)\C=N\c1ncn[nH]1)c1cncc(SC)c1

conformer	shape	energy above the lowest (eV)
1	C1-C2-C3-C4 43°; C3-C4-N5-H24 32°; C3-C4-C6-N7 -172°; C6-N7-C8-N9 -2°; C1-C2-C13-C14 33°	0.000
2	C1-C2-C3-C4 -158°; C3-C4-N5-H24 166°; C3-C4-C6-N7 -176°; C6-N7-C8-N9 5°; C1-C2-C13-C14 -120°	0.030
3	C1-C2-C3-C4 158°; C3-C4-N5-H24 21°; C3-C4-C6-N7 -175°; C6-N7-C8-N9 -7°; C1-C2-C13-C14 121°	0.039
4	C1-C2-C3-C4 162°; C3-C4-N5-H24 23°; C3-C4-C6-N7 180°; C6-N7-C8-N9 7°; C1-C2-C13-C14 -53°	0.043
5	C1-C2-C3-C4 -177°; C3-C4-N5-H24 28°; C3-C4-C6-N7 -176°; C6-N7-C8-N9 5°; C1-C2-C13-C14 -94°	0.064

O[C@H]1CN(F)CCO1

conformer	shape	energy above the lowest (eV)
1	H9-O1-C2-C3 -33°; O1 on C2 axial; F5 on N4 equatorial	0.000
2	H9-O1-C2-C3 175°; O1 on C2 axial; F5 on N4 equatorial	0.034
3	H9-O1-C2-C3 -178°; O1 on C2 equatorial; F5 on N4 axial	0.053
4	H9-O1-C2-C3 -68°; O1 on C2 equatorial; F5 on N4 axial	0.090
5	H9-O1-C2-C3 174°	0.259